Bond lengths and angles, calculated (isolated molecules, atoms numbered as in the SMILES, hydrogens last)

C1CNC[C@@H](CN[C@@H]2C[C@@H]3CO[C@@H]3S2)C1:

{"bond": "C1-C2", "length_angstrom": 1.526}
{"bond": "C2-N3", "length_angstrom": 1.460}
{"bond": "N3-C4", "length_angstrom": 1.459}
{"bond": "C4-C5", "length_angstrom": 1.534}
{"bond": "C5-C6", "length_angstrom": 1.524}
{"bond": "C6-N7", "length_angstrom": 1.458}
{"bond": "N7-C8", "length_angstrom": 1.440}
{"bond": "C8-C9", "length_angstrom": 1.531}
{"bond": "C9-C10", "length_angstrom": 1.524}
{"bond": "C10-C11", "length_angstrom": 1.530}
{"bond": "C11-O12", "length_angstrom": 1.450}
{"bond": "O12-C13", "length_angstrom": 1.452}
{"bond": "C13-S14", "length_angstrom": 1.787}
{"bond": "C5-C15", "length_angstrom": 1.534}
{"bond": "C15-C1", "length_angstrom": 1.526}
{"bond": "S14-C8", "length_angstrom": 1.857}
{"bond": "C13-C10", "length_angstrom": 1.543}

{"angle": "C2-C1-C15", "value_degrees": 110.0}
{"angle": "C1-C2-N3", "value_degrees": 113.9}
{"angle": "C2-N3-C4", "value_degrees": 111.8}
{"angle": "N3-C4-C5", "value_degrees": 115.0}
{"angle": "C4-C5-C6", "value_degrees": 110.4}
{"angle": "C4-C5-C15", "value_degrees": 108.6}
{"angle": "C6-C5-C15", "value_degrees": 113.2}
{"angle": "C5-C6-N7", "value_degrees": 111.7}
{"angle": "C6-N7-C8", "value_degrees": 112.9}
{"angle": "N7-C8-C9", "value_degrees": 113.1}
{"angle": "N7-C8-S14", "value_degrees": 114.0}
{"angle": "C9-C8-S14", "value_degrees": 103.5}
{"angle": "C8-C9-C10", "value_degrees": 109.8}
{"angle": "C9-C10-C11", "value_degrees": 116.5}

C1CNC[C@@H](CN[C@@H]2C[C@H]3CO[C@@H]3S2)C1:

{"bond": "C1-C2", "length_angstrom": 1.521}
{"bond": "C2-N3", "length_angstrom": 1.462}
{"bond": "N3-C4", "length_angstrom": 1.464}
{"bond": "C4-C5", "length_angstrom": 1.529}
{"bond": "C5-C6", "length_angstrom": 1.527}
{"bond": "C6-N7", "length_angstrom": 1.456}
{"bond": "N7-C8", "length_angstrom": 1.422}
{"bond": "C8-C9", "length_angstrom": 1.559}
{"bond": "C9-C10", "length_angstrom": 1.507}
{"bond": "C10-C11", "length_angstrom": 1.539}
{"bond": "C11-O12", "length_angstrom": 1.468}
{"bond": "O12-C13", "length_angstrom": 1.453}
{"bond": "C13-S14", "length_angstrom": 1.801}
{"bond": "C5-C15", "length_angstrom": 1.534}
{"bond": "C15-C1", "length_angstrom": 1.528}
{"bond": "S14-C8", "length_angstrom": 1.950}
{"bond": "C13-C10", "length_angstrom": 1.493}

{"angle": "C2-C1-C15", "value_degrees": 110.6}
{"angle": "C1-C2-N3", "value_degrees": 109.2}
{"angle": "C2-N3-C4", "value_degrees": 110.6}
{"angle": "N3-C4-C5", "value_degrees": 110.7}
{"angle": "C4-C5-C6", "value_degrees": 112.3}
{"angle": "C4-C5-C15", "value_degrees": 110.0}
{"angle": "C6-C5-C15", "value_degrees": 114.9}
{"angle": "C5-C6-N7", "value_degrees": 113.3}
{"angle": "C6-N7-C8", "value_degrees": 114.3}
{"angle": "N7-C8-C9", "value_degrees": 110.8}
{"angle": "N7-C8-S14", "value_degrees": 112.9}
{"angle": "C9-C8-S14", "value_degrees": 107.8}
{"angle": "C8-C9-C10", "value_degrees": 101.1}
{"angle": "C9-C10-C11", "value_degrees": 142.6}

C1CNC[C@@H](SCC2CC2)C1:

{"bond": "C1-C2", "length_angstrom": 1.520}
{"bond": "C2-N3", "length_angstrom": 1.458}
{"bond": "N3-C4", "length_angstrom": 1.458}
{"bond": "C4-C5", "length_angstrom": 1.525}
{"bond": "C5-S6", "length_angstrom": 1.815}
{"bond": "S6-C7", "length_angstrom": 1.814}
{"bond": "C7-C8", "length_angstrom": 1.502}
{"bond": "C8-C9", "length_angstrom": 1.497}
{"bond": "C9-C10", "length_angstrom": 1.506}
{"bond": "C5-C11", "length_angstrom": 1.526}
{"bond": "C11-C1", "length_angstrom": 1.527}
{"bond": "C10-C8", "length_angstrom": 1.504}

{"angle": "C2-C1-C11", "value_degrees": 110.9}
{"angle": "C1-C2-N3", "value_degrees": 109.1}
{"angle": "C2-N3-C4", "value_degrees": 111.2}
{"angle": "N3-C4-C5", "value_degrees": 109.1}
{"angle": "C4-C5-S6", "value_degrees": 111.5}
{"angle": "C4-C5-C11", "value_degrees": 109.6}
{"angle": "S6-C5-C11", "value_degrees": 110.0}
{"angle": "C5-S6-C7", "value_degrees": 100.7}
{"angle": "S6-C7-C8", "value_degrees": 115.5}
{"angle": "C7-C8-C9", "value_degrees": 119.1}
{"angle": "C7-C8-C10", "value_degrees": 118.7}
{"angle": "C9-C8-C10", "value_degrees": 60.2}
{"angle": "C8-C9-C10", "value_degrees": 60.1}
{"angle": "C9-C10-C8", "value_degrees": 59.6}